## Reaction energies, calculated (gas phase, 298.15 K, from a machine-learned potential, ±0.8 kcal/mol)

| reaction | type | ΔH (kcal/mol) | Gibbs energy of reaction (kcal/mol) | log10 K |
| --- | --- | --- | --- | --- |
| CC(C)(C)CCc1cccc(C=O)c1 + O → CC(C)(C)CCc1cccc(C(O)O)c1 | hydration of the carbonyl group | -3.0 | 8.4 | -6.2 |
| CC(C)(C)CCc1cccc(C=O)c1 + OO → CC(C)(C)CCc1cccc(C(=O)O)c1 + O | oxidation of the C(=O)-H group with hydrogen peroxide | -87.1 | -85.6 | 62.7 |
| CC(C)(C)CCc1cccc(C=O)c1 + ClCl → CC(C)(C)CCc1cc(C=O)ccc1Cl + Cl | chlorination of the aromatic ring | -29.9 | -29.1 | 21.3 |
| CC(C)(C)CCc1cccc(C=O)c1 + O[N+](=O)[O-] → CC(C)(C)CCc1ccc([N+](=O)[O-])c(C=O)c1 + O | nitration of the aromatic ring with nitric acid | -25.2 | -23.6 | 17.3 |
| CC(C)(C)CCc1cccc(C=O)c1 + C#N → CC(C)(C)CCc1cccc(C(O)C#N)c1 | addition of hydrogen cyanide to the carbonyl group | -9.1 | 2.0 | -1.5 |
| CC(C)(C)CCc1cccc(C=O)c1 + NO → CC(C)(C)CCc1cccc(C=NO)c1 + O | oxime formation | -12.3 | -11.0 | 8.1 |
| CC(C)(C)CCc1cccc(C=O)c1 + C → CC(C)(C)C + CCc1cccc(C=O)c1 | exchange of groups with methane | 2.0 | 0.8 | -0.6 |
| CC(C)(C)CCc1cccc(C=O)c1 + CO → COC(O)c1cccc(CCC(C)(C)C)c1 | addition of methanol to the carbonyl group | -7.8 | 5.0 | -3.7 |
| CS(=O)(=O)N1CCC(Br)CC1 + ClCl → CS(=O)(=O)N1CCC(Cl)(Br)CC1 + Cl | chlorination of a saturated carbon | -27.8 | -26.9 | 19.7 |
| CS(=O)(=O)N1CCC(Br)CC1 → CS(=O)(=O)N1CC=CCC1 + Br | loss of hydrogen bromide | 18.9 | 7.5 | -5.5 |
| CS(=O)(=O)N1CCC(Br)CC1 + N → CS(=O)(=O)N1CCC(N)CC1 + Br | exchange of bromine for amino | 5.1 | 5.5 | -4.0 |
| CS(=O)(=O)N1CCC(Br)CC1 + Cl → CS(=O)(=O)N1CCC(Cl)CC1 + Br | exchange of bromine for chlorine | 1.9 | 1.8 | -1.3 |
| CS(=O)(=O)N1CCC(Br)CC1 + ClCl → CS(=O)(=O)N1CCC(Br)C(Cl)C1 + Cl | chlorination of a saturated carbon | -28.2 | -27.5 | 20.2 |
| NCCNC(=O)C(CCl)c1ccccc1 + O[N+](=O)[O-] → NCCNC(=O)C(CCl)c1ccccc1[N+](=O)[O-] + O | nitration of the aromatic ring with nitric acid | -28.5 | -26.6 | 19.5 |
| NCCNC(=O)C(CCl)c1ccccc1 + O[N+](=O)[O-] → NCCNC(=O)C(CCl)c1cccc([N+](=O)[O-])c1 + O | nitration of the aromatic ring with nitric acid | -30.9 | -28.6 | 21.0 |
| NCCNC(=O)C(CCl)c1ccccc1 + ClCl → NCCNC(=O)C(Cl)(CCl)c1ccccc1 + Cl | chlorination of a saturated carbon | -26.6 | -25.2 | 18.5 |
| NCCNC(=O)C(CCl)c1ccccc1 + ClCl → NCCNC(=O)C(CCl)c1cccc(Cl)c1 + Cl | chlorination of the aromatic ring | -28.2 | -27.3 | 20.0 |
| NCCNC(=O)C(CCl)c1ccccc1 + O → NCCNC(=O)C(CO)c1ccccc1 + Cl | exchange of chlorine for hydroxyl | 5.3 | 6.1 | -4.5 |
| NCCNC(=O)C(CCl)c1ccccc1 + ClCl → NCCNC(=O)C(CCl)c1ccc(Cl)cc1 + Cl | chlorination of the aromatic ring | -29.4 | -28.7 | 21.0 |
| NCCNC(=O)C(CCl)c1ccccc1 + O → NCCN + O=C(O)C(CCl)c1ccccc1 | hydrolysis of the C(=O)-N bond | 9.1 | 7.4 | -5.4 |
| NCCNC(=O)C(CCl)c1ccccc1 + ClCl → NCC(Cl)NC(=O)C(CCl)c1ccccc1 + Cl | chlorination of a saturated carbon | -30.5 | -29.7 | 21.8 |
| COCC1C=COC1 + ClCl → COCC1(Cl)C=COC1 + Cl | chlorination of a saturated carbon | -31.7 | -30.8 | 22.6 |
| COCC1C=COC1 + O → COCC1COCC1O | addition of water to the C=C bond | -6.9 | 4.8 | -3.5 |
| COCC1C=COC1 + Br → COCC1COC(Br)C1 | addition of hydrogen bromide to the C=C bond | -18.0 | -6.7 | 4.9 |
| COCC1C=COC1 + Br → COCC1COCC1Br | addition of hydrogen bromide to the C=C bond | -12.7 | -1.7 | 1.3 |
| COCC1C=COC1 + [H][H] → COCC1CCOC1 | hydrogenation of the C=C bond | -24.7 | -15.6 | 11.4 |
| COCC1C=COC1 + O → COCC1COC(O)C1 | addition of water to the C=C bond | -15.8 | -4.0 | 2.9 |
| COCC1C=COC1 + C → CC1C=COC1 + COC | exchange of groups with methane | 6.1 | 4.6 | -3.4 |
| COCC1C=COC1 + BrBr → COCC1COC(Br)C1Br | addition of bromine to the C=C bond | -28.5 | -16.6 | 12.1 |
| Oc1ccc2ccc(F)nc2c1 + ClCl → Oc1ccc2ccc(F)nc2c1Cl + Cl | chlorination of the aromatic ring | -28.9 | -28.2 | 20.7 |
| Oc1ccc2ccc(F)nc2c1 + ClCl → Oc1cc2nc(F)ccc2cc1Cl + Cl | chlorination of the aromatic ring | -29.1 | -28.5 | 20.9 |
| Oc1ccc2ccc(F)nc2c1 + O[N+](=O)[O-] → O=[N+]([O-])c1cc2ccc(F)nc2cc1O + O | nitration of the aromatic ring with nitric acid | -30.7 | -28.9 | 21.2 |
| Oc1ccc2ccc(F)nc2c1 + O[N+](=O)[O-] → O=[N+]([O-])c1cc(F)nc2cc(O)ccc12 + O | nitration of the aromatic ring with nitric acid | -23.9 | -22.5 | 16.5 |
| O=C(Cc1ccc(F)cc1)OO + C → CCc1ccc(F)cc1 + O=COO | exchange of groups with methane | 9.4 | 7.1 | -5.2 |
| O=C(Cc1ccc(F)cc1)OO + ClCl → O=C(Cc1ccc(F)c(Cl)c1)OO + Cl | chlorination of the aromatic ring | -26.3 | -25.6 | 18.8 |
| O=C(Cc1ccc(F)cc1)OO + [H][H] → O=C(O)Cc1ccc(F)cc1 + O | reduction of the hydroperoxide with hydrogen | -78.0 | -80.7 | 59.2 |
| O=C(Cc1ccc(F)cc1)OO + O[N+](=O)[O-] → O=C(Cc1ccc(F)cc1[N+](=O)[O-])OO + O | nitration of the aromatic ring with nitric acid | -26.8 | -24.7 | 18.1 |
| O=C(Cc1ccc(F)cc1)OO + CSC → O=C(O)Cc1ccc(F)cc1 + CS(C)=O | oxidation of dimethyl sulfide by the hydroperoxide | -47.5 | -47.7 | 34.9 |
| O=C(Cc1ccc(F)cc1)OO + O[N+](=O)[O-] → O=C(Cc1ccc(F)c([N+](=O)[O-])c1)OO + O | nitration of the aromatic ring with nitric acid | -22.3 | -20.8 | 15.2 |
| O=C(Cc1ccc(F)cc1)OO + ClCl → O=C(OO)C(Cl)c1ccc(F)cc1 + Cl | chlorination of a saturated carbon | -24.0 | -23.3 | 17.1 |
| O=C(Cc1ccc(F)cc1)OO + ClCl → O=C(Cc1ccc(F)cc1Cl)OO + Cl | chlorination of the aromatic ring | -28.8 | -28.0 | 20.5 |
| ONC1CCCC1C(F)F + ClCl → ONC1CCC(Cl)C1C(F)F + Cl | chlorination of a saturated carbon | -30.8 | -29.8 | 21.9 |
| ONC1CCCC1C(F)F + C → CC1CCCC1NO + FCF | exchange of groups with methane | 9.9 | 8.1 | -5.9 |
| ONC1CCCC1C(F)F + ClCl → ONC1CCCC1C(F)(F)Cl + Cl | chlorination of a saturated carbon | -31.0 | -29.6 | 21.7 |
| O=S(=O)(O)Oc1ccc(CO)o1 + ClCl → O=S(=O)(O)Oc1ccc(C(O)Cl)o1 + Cl | chlorination of a saturated carbon | -30.4 | -29.8 | 21.8 |
| O=S(=O)(O)Oc1ccc(CO)o1 + ClCl → O=S(=O)(O)Oc1oc(CO)cc1Cl + Cl | chlorination of the aromatic ring | -24.5 | -24.1 | 17.7 |
| O=S(=O)(O)Oc1ccc(CO)o1 + C → CO + Cc1ccc(OS(=O)(=O)O)o1 | exchange of groups with methane | 3.3 | 1.2 | -0.8 |
| O=S(=O)(O)Oc1ccc(CO)o1 + O → O=S(=O)(O)O + OCc1ccc(O)o1 | hydrolysis of the sulfonate or sulfate | -2.3 | -4.3 | 3.2 |
| O=S(=O)(O)Oc1ccc(CO)o1 + ClCl → O=S(=O)(O)Oc1cc(Cl)c(CO)o1 + Cl | chlorination of the aromatic ring | -25.6 | -25.2 | 18.5 |
| O=S(=O)(O)Oc1ccc(CO)o1 + O[N+](=O)[O-] → O=[N+]([O-])c1cc(CO)oc1OS(=O)(=O)O + O | nitration of the aromatic ring with nitric acid | -28.1 | -26.1 | 19.1 |
| O=S(=O)(O)Oc1ccc(CO)o1 → O=Cc1ccc(OS(=O)(=O)O)o1 + [H][H] | loss of hydrogen from the alcohol | 16.5 | 7.9 | -5.8 |
| O=S(=O)(O)Oc1ccc(CO)o1 + O[N+](=O)[O-] → O=[N+]([O-])c1cc(OS(=O)(=O)O)oc1CO + O | nitration of the aromatic ring with nitric acid | -26.6 | -24.8 | 18.2 |
| COC(=O)c1ncc(CO)cn1 + ClCl → COC(=O)c1ncc(C(O)Cl)cn1 + Cl | chlorination of a saturated carbon | -32.0 | -31.0 | 22.7 |
| COC(=O)c1ncc(CO)cn1 + ClCl → COC(=O)c1ncc(CO)c(Cl)n1 + Cl | chlorination of the aromatic ring | -31.6 | -30.8 | 22.6 |
| COC(=O)c1ncc(CO)cn1 + O[N+](=O)[O-] → COC(=O)c1ncc(CO)c([N+](=O)[O-])n1 + O | nitration of the aromatic ring with nitric acid | -26.8 | -24.6 | 18.1 |
| COC(=O)c1ncc(CO)cn1 + ClCl → O=C(OCCl)c1ncc(CO)cn1 + Cl | chlorination of a saturated carbon | -27.9 | -27.1 | 19.8 |
| COC(=O)c1ncc(CO)cn1 + O → CO + O=C(O)c1ncc(CO)cn1 | hydrolysis of the C(=O)-O bond | 2.6 | 1.6 | -1.2 |
| COC(=O)c1ncc(CO)cn1 → COC(=O)c1ncc(C=O)cn1 + [H][H] | loss of hydrogen from the alcohol | 16.4 | 8.0 | -5.9 |
| COC(=O)c1ncc(CO)cn1 + C → COC=O + Cc1ncc(CO)cn1 | exchange of groups with methane | 0.1 | -2.7 | 2.0 |
| COC(=O)c1ncc(CO)cn1 + C → CO + COC(=O)c1ncc(C)cn1 | exchange of groups with methane | 3.4 | 0.9 | -0.7 |
| CC(=O)Nc1cccc(C(C)=O)n1 + [H][H] → CC(=O)Nc1cccc(C(C)O)n1 | hydrogenation of the C=O bond | -14.2 | -5.1 | 3.8 |
| CC(=O)Nc1cccc(C(C)=O)n1 + ClCl → CC(=O)c1cccc(NC(=O)CCl)n1 + Cl | chlorination of a saturated carbon | -26.2 | -25.1 | 18.4 |
| CC(=O)Nc1cccc(C(C)=O)n1 + NO → CC(=O)Nc1cccc(C(C)=NO)n1 + O | oxime formation | -10.9 | -9.3 | 6.9 |
| CC(=O)Nc1cccc(C(C)=O)n1 + CO → COC(C)(O)c1cccc(NC(C)=O)n1 | addition of methanol to the carbonyl group | -7.4 | 6.2 | -4.5 |
| CC(=O)Nc1cccc(C(C)=O)n1 + O[N+](=O)[O-] → CC(=O)Nc1ccc([N+](=O)[O-])c(C(C)=O)n1 + O | nitration of the aromatic ring with nitric acid | -22.3 | -20.8 | 15.3 |
| CC(=O)Nc1cccc(C(C)=O)n1 + ClCl → CC(=O)Nc1cccc(C(=O)CCl)n1 + Cl | chlorination of a saturated carbon | -24.2 | -23.6 | 17.3 |
| CC(=O)Nc1cccc(C(C)=O)n1 + ClCl → CC(=O)Nc1cc(Cl)cc(C(C)=O)n1 + Cl | chlorination of the aromatic ring | -28.7 | -28.2 | 20.7 |
| CC(=O)Nc1cccc(C(C)=O)n1 + CN → CN=C(C)c1cccc(NC(C)=O)n1 + O | imine formation with methylamine | -1.0 | 0.0 | 0.0 |
| CC(=O)NCCc1cccc(OC(C)=O)c1 + O[N+](=O)[O-] → CC(=O)NCCc1cc(OC(C)=O)ccc1[N+](=O)[O-] + O | nitration of the aromatic ring with nitric acid | -26.1 | -25.0 | 18.3 |
| CC(=O)NCCc1cccc(OC(C)=O)c1 + C → CCc1cccc(OC(C)=O)c1 + CNC(C)=O | exchange of groups with methane | 8.4 | 3.9 | -2.9 |
| CC(=O)NCCc1cccc(OC(C)=O)c1 + O → CC(=O)O + CC(=O)Oc1cccc(CCN)c1 | hydrolysis of the C(=O)-N bond | 8.4 | 6.2 | -4.6 |
| CC(=O)NCCc1cccc(OC(C)=O)c1 + ClCl → CC(=O)NCCc1cc(OC(C)=O)ccc1Cl + Cl | chlorination of the aromatic ring | -28.3 | -26.9 | 19.7 |
| CC(=O)NCCc1cccc(OC(C)=O)c1 + O → CC(=O)NCCc1cccc(O)c1 + CC(=O)O | hydrolysis of the C(=O)-O bond | 0.3 | -1.7 | 1.2 |
| CC(=O)NCCc1cccc(OC(C)=O)c1 + ClCl → CC(=O)Oc1cccc(CCNC(=O)CCl)c1 + Cl | chlorination of a saturated carbon | -26.1 | -24.7 | 18.1 |
| CC(=O)NCCc1cccc(OC(C)=O)c1 + ClCl → CC(=O)NCCc1cc(Cl)cc(OC(C)=O)c1 + Cl | chlorination of the aromatic ring | -28.9 | -28.3 | 20.7 |
| CC(=O)NCCc1cccc(OC(C)=O)c1 + O[N+](=O)[O-] → CC(=O)NCCc1ccc([N+](=O)[O-])c(OC(C)=O)c1 + O | nitration of the aromatic ring with nitric acid | -24.2 | -22.6 | 16.6 |